Computed reaction enthalpies from bond strengths (isolated molecules, 298.15 K, bond dissociation enthalpies in kcal/mol, ±0.4 kcal/mol):

O=CCC=S + hydrogen peroxide (OO) -> O=C(O)CC=S + water (O)
Broken: C-H in O=CCC=S 88.8, O-O in hydrogen peroxide (OO) 50.1
Formed: C-O in O=C(O)CC=S 108.9, H-O in water (O) 118.6
ΔH = 138.9 - 227.5 = -88.6 kcal/mol